# Computed geometry (gas phase, Å, at the energy minimum)

## C=Cc1cccc(C(=O)CN(C)C)c1, C12H15NO

29
C=Cc1cccc(C(=O)CN(C)C)c1 C12H15NO
H -0.562 -1.826 -1.368
O 2.453 -1.345 -1.436
C 0.298 1.129 -2.640
H 1.078 0.477 4.157
H 3.261 -0.069 3.141
H 0.592 0.798 -3.647
H -0.231 2.076 -2.725
H -2.440 -0.717 -2.183
H -1.619 -0.412 -3.726
C -1.792 -0.021 -2.712
C 2.362 -0.123 2.544
H 0.446 -1.526 -2.799
C 0.127 -1.114 -1.831
N -0.556 0.161 -1.971
H -2.307 0.935 -2.798
H -0.857 -0.309 0.423
H -2.564 0.654 1.294
H -3.367 0.969 2.925
C 1.263 -0.574 0.449
C -0.046 0.126 2.367
H 3.374 -0.752 0.748
C 1.129 0.183 3.117
C -2.478 0.709 2.370
C 2.433 -0.499 1.214
C 1.378 -1.024 -0.969
C -1.322 0.482 3.002
H 1.203 1.295 -2.058
C 0.036 -0.264 1.027
H -1.292 0.580 4.082

Rotational constants (GHz): 0.899, 0.528, 0.362

## C[C@@H](NO)O[C@@]1(C(N)=O)CCCC[C@H]2CCCC[C@H]21, C14H26N2O3

45
C[C@@H](NO)O[C@@]1(C(N)=O)CCCC[C@H]2CCCC[C@H]21 C14H26N2O3
C 1.541 -0.193 1.610
H -1.006 -0.062 -2.094
H -0.940 1.133 1.659
H 2.339 -0.933 1.541
H 0.221 1.512 3.676
H 1.719 -3.692 0.356
C 0.915 0.699 -2.657
H 0.395 -2.793 1.012
H -1.398 -3.703 0.284
H -3.183 -0.579 0.726
N 1.008 -2.991 0.243
H 1.114 2.875 3.037
C 1.290 -1.985 -0.625
C -1.938 -1.714 -0.346
C 0.031 -0.387 -2.048
H 2.368 0.570 3.452
H -0.727 2.870 1.576
H 1.326 2.789 -2.269
H 1.455 2.411 0.339
H -0.226 2.491 -3.016
H 1.953 0.517 -2.388
H -3.136 -3.442 0.097
H 2.763 1.519 2.038
C 0.466 2.115 -2.259
H 2.113 0.384 -0.360
O 2.227 -2.028 -1.400
H -3.815 0.215 -1.573
H 0.677 -0.688 2.058
C -0.239 2.203 -0.908
C 1.959 0.956 2.518
C 0.760 1.871 2.798
N -3.145 -0.926 -0.229
C -2.205 -2.992 0.432
O -3.034 0.265 -1.019
H -2.288 -2.765 1.495
O -0.815 -1.029 0.211
H 0.870 0.606 -3.742
C -0.188 1.922 1.592
H -1.176 1.647 -0.934
H -1.777 -1.922 -1.401
H 0.119 -1.289 -2.653
C 0.585 1.744 0.286
C 0.359 -0.756 -0.580
H -0.515 3.246 -0.733
C 1.177 0.312 0.197

Rotational constants (GHz): 0.419, 0.348, 0.327

## C[C@@H](NO)O[C@]1(C(N)=O)CCCC[C@@H]2CCCC[C@@H]21, C14H26N2O3

45
C[C@@H](NO)O[C@]1(C(N)=O)CCCC[C@@H]2CCCC[C@@H]21 C14H26N2O3
H 0.860 1.308 -1.859
H -0.591 3.253 -2.414
C -2.730 1.548 -0.279
H -0.090 -4.719 -1.734
H -3.172 0.847 -0.995
O -0.339 -1.772 0.278
C 0.268 -3.007 0.638
C 1.591 -0.884 -0.881
H 0.665 1.766 2.267
N 1.155 -1.470 -2.027
H 0.317 -2.030 -1.986
H 1.298 -3.043 0.277
H -1.256 1.470 1.292
H 0.336 -0.484 2.248
C -2.181 2.754 -1.035
H 2.692 1.577 0.014
H -1.876 3.521 -0.319
H 1.950 -0.852 1.658
C 0.196 -3.281 2.130
C 0.122 1.663 -1.134
H 0.111 3.145 0.445
H -0.979 -0.130 -1.271
H 2.504 2.973 1.058
H -0.840 -3.216 2.464
H 0.574 -4.279 2.340
C 0.833 2.664 -0.220
H -3.530 1.857 0.396
C 1.083 -0.208 1.504
C 0.479 -0.587 0.147
H -1.347 1.695 -2.706
H 0.780 -2.558 2.688
H -2.965 3.201 -1.649
H 2.288 1.201 2.538
C -0.504 0.431 -0.459
H -2.035 -0.073 0.970
C 1.975 2.119 0.629
H 1.882 -1.782 -2.648
H -1.441 -3.960 0.254
C -1.632 0.823 0.496
O -0.462 -3.892 -1.420
C -0.995 2.367 -1.918
C 1.498 1.247 1.787
O 2.757 -0.580 -0.700
N -0.464 -4.080 0.003
H 1.219 3.457 -0.867

Rotational constants (GHz): 0.551, 0.292, 0.262

## C#C[C@@H](N)C(=O)OCO, C5H7NO3

16
C#C[C@@H](N)C(=O)OCO C5H7NO3
O 1.161 -1.579 -2.520
H 0.539 0.193 -3.212
O 0.559 0.263 -1.204
O -0.191 -1.513 -0.051
H -0.733 -0.786 -2.402
H 0.444 0.185 3.144
H -0.112 -1.090 2.285
C -0.814 1.380 1.215
H -2.652 2.695 1.393
C 0.369 0.505 1.141
C -1.792 2.078 1.310
N 0.578 -0.349 2.297
C 0.317 -0.498 -2.408
C 0.216 -0.378 -0.088
H 1.249 1.130 0.985
H 0.862 -2.236 -1.883

Rotational constants (GHz): 3.113, 1.015, 0.854

## C=Cc1ccc(F)cc1CO, C9H9FO

20
C=Cc1ccc(F)cc1CO C9H9FO
H -0.436 -0.095 -2.546
C 0.153 2.447 -0.435
C 0.323 -0.374 2.058
C 0.294 1.754 0.753
H -0.224 2.380 -2.536
H -1.561 -0.236 2.514
C 0.184 0.366 0.755
H 0.495 2.297 1.666
C 0.164 -2.560 -1.499
C -0.211 0.421 -1.623
H 0.046 -3.633 -1.450
O -0.907 -0.937 2.501
C -0.064 -0.320 -0.448
C -0.102 1.805 -1.630
C -0.172 -1.788 -0.461
H 0.573 -2.147 -2.411
H 0.734 0.298 2.816
H 1.005 -1.216 1.952
H -0.550 -2.250 0.442
F 0.254 3.786 -0.419

Rotational constants (GHz): 1.589, 0.854, 0.581

## O=[N+]([O-])c1cccc(-c2ccncc2)c1, C11H8N2O2

23
O=[N+]([O-])c1cccc(-c2ccncc2)c1 C11H8N2O2
H -2.874 -2.343 -0.433
C -0.214 -0.252 -0.079
C -0.807 0.707 0.742
C -0.975 -1.350 -0.492
H -3.920 -0.620 1.045
H 4.019 -1.860 -1.121
C 2.036 -1.207 -0.627
C -2.128 0.542 1.122
H 1.132 2.042 -0.735
H 3.496 2.197 -1.428
C 3.064 1.234 -1.190
H 1.685 -2.202 -0.393
C 1.736 1.147 -0.793
O -3.909 1.402 2.307
H -0.530 -2.089 -1.143
N -2.739 1.559 1.991
C 3.351 -1.014 -1.028
C -2.895 -0.540 0.721
C -2.300 -1.491 -0.097
H -0.255 1.561 1.103
N 3.876 0.181 -1.311
C 1.194 -0.103 -0.502
O -2.041 2.498 2.341

Rotational constants (GHz): 1.469, 0.322, 0.271